**Tautomeric equilibria (computed, gas phase, 298.15 K, from a machine-learned potential, ±0.03 eV)**

{"tautomer_a": "C=CC(OCCC=O)c1cccs1", "tautomer_b": "C=CC(OCC=CO)c1cccs1", "delta_h_a_to_b_ev": 0.277, "delta_g_a_to_b_ev": 0.306}
{"tautomer_a": "C=CC(OCCC=O)c1ccncc1", "tautomer_b": "C=CC(OCC=CO)c1ccncc1", "delta_h_a_to_b_ev": 0.246, "delta_g_a_to_b_ev": 0.281}
{"tautomer_a": "C=CC(OCC=COC)=C(N)O", "tautomer_b": "C=CC(OCC=COC)C(N)=O", "delta_h_a_to_b_ev": -0.897, "delta_g_a_to_b_ev": -0.866}
{"tautomer_a": "C=CC(OCC=COC)C(=N)O", "tautomer_b": "C=CC(OCC=COC)C(N)=O", "delta_h_a_to_b_ev": -0.594, "delta_g_a_to_b_ev": -0.609}
{"tautomer_a": "C=CC(OCC=CP(C)C)=C(O)O", "tautomer_b": "C=CC(OCC=CP(C)C)C(=O)O", "delta_h_a_to_b_ev": -0.792, "delta_g_a_to_b_ev": -0.745}
{"tautomer_a": "C=CC(OCCC=S)P(C)C", "tautomer_b": "C=CC(OCC=CS)P(C)C", "delta_h_a_to_b_ev": -0.009, "delta_g_a_to_b_ev": -0.030}
{"tautomer_a": "C=CC(OCCC=S)c1ccccc1", "tautomer_b": "C=CC(OCC=CS)c1ccccc1", "delta_h_a_to_b_ev": -0.040, "delta_g_a_to_b_ev": -0.034}
{"tautomer_a": "C=CC(OCCC=S)c1cccs1", "tautomer_b": "C=CC(OCC=CS)c1cccs1", "delta_h_a_to_b_ev": -0.061, "delta_g_a_to_b_ev": -0.045}
{"tautomer_a": "C=CC(OCC=C=[N+]([O-])O)C(F)F", "tautomer_b": "C=CC(OCC=C[N+](=O)[O-])C(F)F", "delta_h_a_to_b_ev": -1.671, "delta_g_a_to_b_ev": -1.623}
{"tautomer_a": "C=CC(OCC=C[N+](=O)[O-])OC(=C)O", "tautomer_b": "C=CC(OCC=C[N+](=O)[O-])OC(C)=O", "delta_h_a_to_b_ev": -1.218, "delta_g_a_to_b_ev": -1.268}
{"tautomer_a": "C=CC(OCC=C=[N+]([O-])O)OC(C)=O", "tautomer_b": "C=CC(OCC=C[N+](=O)[O-])OC(C)=O", "delta_h_a_to_b_ev": -1.646, "delta_g_a_to_b_ev": -1.652}
{"tautomer_a": "C=CC(OCC=C=[N+]([O-])O)OC(=C)O", "tautomer_b": "C=CC(OCC=C[N+](=O)[O-])OC(C)=O", "delta_h_a_to_b_ev": -2.784, "delta_g_a_to_b_ev": -2.836}
{"tautomer_a": "C=CC(OCC=C[Si](C)(C)C)=[N+]([O-])O", "tautomer_b": "C=CC(OCC=C[Si](C)(C)C)[N+](=O)[O-]", "delta_h_a_to_b_ev": -0.405, "delta_g_a_to_b_ev": -0.410}
{"tautomer_a": "C=CC(OCCC=C1C=CC(=N)C=C1)C1CCC1", "tautomer_b": "C=CC(OCC=Cc1ccc(N)cc1)C1CCC1", "delta_h_a_to_b_ev": -0.762, "delta_g_a_to_b_ev": -0.781}
{"tautomer_a": "C=CC(OCC=Cc1cccs1)=C(N)O", "tautomer_b": "C=CC(OCC=Cc1cccs1)C(N)=O", "delta_h_a_to_b_ev": -0.804, "delta_g_a_to_b_ev": -0.801}
{"tautomer_a": "C=CC(OCC=Cc1cccs1)C(=N)O", "tautomer_b": "C=CC(OCC=Cc1cccs1)C(N)=O", "delta_h_a_to_b_ev": -0.615, "delta_g_a_to_b_ev": -0.635}